# Geometry, computed (gas phase, Å, at the energy minimum)

## C=C[C@H](O/C=C\CCO)S(C)(=O)=O, C8H14O4S

Rotational constants (GHz): 1.136, 0.481, 0.397

27
C=C[C@H](O/C=C\CCO)S(C)(=O)=O
C 1.34 2.21 -0.77
C 2.12 1.22 -0.34
C 1.63 -0.17 -0.05
O 0.28 -0.31 -0.39
C -0.16 -1.61 -0.59
C -1.43 -1.91 -0.85
C -2.64 -1.02 -0.96
C -2.40 0.48 -0.98
O -1.67 0.90 -2.12
S 1.88 -0.56 1.71
C 0.77 0.53 2.53
O 1.43 -1.90 1.92
O 3.23 -0.19 2.03
H 0.28 2.08 -0.96
H 1.76 3.18 -0.95
H 3.17 1.37 -0.14
H 2.26 -0.92 -0.55
H 0.60 -2.37 -0.51
H -1.60 -2.96 -1.01
H -3.31 -1.25 -0.12
H -3.18 -1.29 -1.87
H -1.91 0.81 -0.06
H -3.36 0.98 -1.05
H -0.79 0.52 -2.04
H -0.24 0.31 2.20
H 0.88 0.31 3.59
H 1.05 1.56 2.32

## C[C@H](CCO)OO, C4H10O3

Rotational constants (GHz): 2.966, 2.494, 1.728

17
C[C@H](CCO)OO
C -0.56 0.90 -1.58
C -0.42 -0.40 -0.81
C -0.77 -0.27 0.67
C 0.20 0.58 1.48
O 1.51 0.02 1.55
O 0.94 -0.78 -1.01
O 1.14 -2.06 -0.38
H 0.10 1.67 -1.19
H -1.59 1.26 -1.52
H -0.31 0.74 -2.63
H -1.05 -1.17 -1.26
H -1.77 0.16 0.75
H -0.81 -1.27 1.12
H 0.25 1.60 1.09
H -0.15 0.64 2.51
H 1.92 0.18 0.70
H 1.39 -1.78 0.51

## CS(=O)(=O)[C@H]1C[C@H]1/C=C/C(=O)O, C7H10O4S

Rotational constants (GHz): 1.667, 0.421, 0.383

22
CS(=O)(=O)[C@H]1C[C@H]1/C=C/C(=O)O
C 0.22 -0.51 2.40
S -1.31 0.14 1.81
O -2.33 -0.17 2.78
O -1.10 1.50 1.41
C -1.65 -0.81 0.38
C -2.22 -0.11 -0.81
C -0.83 -0.68 -0.90
C 0.34 0.20 -0.99
C 1.46 -0.15 -1.63
C 2.64 0.72 -1.75
O 3.65 0.41 -2.34
O 2.49 1.91 -1.13
H 0.99 -0.34 1.65
H 0.10 -1.57 2.61
H 0.44 0.03 3.31
H -2.02 -1.80 0.63
H -3.01 -0.60 -1.35
H -2.28 0.97 -0.74
H -0.73 -1.62 -1.43
H 0.27 1.18 -0.52
H 1.56 -1.11 -2.12
H 3.32 2.39 -1.28

## CS(=O)(=O)[C@H]1C[C@@H]1/C=C\C(=O)O, C7H10O4S

Rotational constants (GHz): 1.642, 0.460, 0.402

22
CS(=O)(=O)[C@H]1C[C@@H]1/C=C\C(=O)O
C 0.31 1.32 2.10
S -0.37 2.27 0.78
O -1.39 3.12 1.30
O 0.72 2.82 0.02
C -1.14 1.05 -0.23
C -1.00 1.17 -1.71
C -0.22 0.11 -0.98
C -0.65 -1.29 -1.09
C 0.03 -2.38 -0.71
C 1.35 -2.33 -0.04
O 1.89 -1.35 0.42
O 1.90 -3.56 0.02
H -0.50 0.83 2.63
H 0.81 2.04 2.75
H 1.02 0.60 1.70
H -2.06 0.67 0.19
H -0.43 2.02 -2.07
H -1.85 0.87 -2.30
H 0.83 0.29 -0.84
H -1.63 -1.46 -1.53
H -0.37 -3.36 -0.88
H 2.75 -3.45 0.48

## CC(=O)CCOCCC(C)=O, C8H14O3

Rotational constants (GHz): 1.526, 0.754, 0.608

25
CC(=O)CCOCCC(C)=O
C 1.43 -3.06 0.30
C 0.98 -1.71 -0.21
O 1.35 -0.68 0.30
C 0.04 -1.72 -1.40
C -0.76 -0.45 -1.51
O -1.64 -0.42 -0.40
C -2.05 0.88 -0.00
C -1.08 1.51 0.98
C 0.09 2.26 0.37
C 1.27 2.50 1.27
O 0.05 2.68 -0.77
H 2.22 -2.94 1.03
H 1.76 -3.68 -0.53
H 0.58 -3.56 0.76
H 0.65 -1.87 -2.29
H -0.63 -2.58 -1.32
H -0.09 0.41 -1.49
H -1.33 -0.42 -2.44
H -2.17 1.53 -0.87
H -3.02 0.75 0.47
H -1.61 2.24 1.60
H -0.70 0.74 1.66
H 1.79 1.55 1.39
H 1.93 3.23 0.83
H 0.94 2.82 2.26

## COC[C@](N)(C#N)P(C)C, C6H13N2OP

Rotational constants (GHz): 1.727, 0.735, 0.706

23
COC[C@](N)(C#N)P(C)C
C -2.16 0.23 -2.82
O -0.94 -0.07 -2.17
C -0.92 0.43 -0.86
C 0.42 0.06 -0.24
N 1.47 0.66 -1.04
C 0.53 -1.41 -0.15
N 0.68 -2.55 -0.01
P 0.51 0.84 1.48
C 2.16 0.23 1.98
C -0.53 -0.32 2.45
H -2.32 1.31 -2.87
H -3.00 -0.23 -2.31
H -2.09 -0.17 -3.83
H -1.75 0.00 -0.27
H -1.01 1.52 -0.85
H 2.38 0.30 -0.77
H 1.32 0.41 -2.01
H 2.94 0.77 1.45
H 2.28 -0.84 1.82
H 2.29 0.44 3.04
H -1.58 -0.22 2.17
H -0.23 -1.36 2.33
H -0.44 -0.04 3.50